**Geometry and vibrations (calculated, isolated molecules, Å, at the energy minimum)**

C#CCCN(C)/C=C/OC(F)(F)F, C8H10F3NO:

Vibrational wavenumbers, cm⁻¹: 17, 38, 58, 74, 80, 124, 158, 203, 254, 281, 304, 318, 335, 422, 437, 468, 476, 487, 568, 628, 649, 653, 673, 688, 770, 778, 879, 918, 952, 973, 1032, 1062, 1105, 1146, 1153, 1204, 1205, 1255, 1256, 1301, 1305, 1315, 1340, 1372, 1401, 1416, 1462, 1483, 1495, 1501, 1526, 1720, 2176, 2982, 3044, 3059, 3080, 3085, 3114, 3132, 3184, 3236, 3464
Zero-point energy: 456 kJ/mol
Entropy at 298.15 K (vibrations below 60 cm^-1 counted as 60): 493.3 J/(mol K)
Rotational constants (GHz): 1.964, 0.269, 0.254

23
C#CCCN(C)/C=C/OC(F)(F)F C8H10F3NO
H 1.519 1.213 1.009
H -2.004 1.671 0.851
F -0.081 -3.986 1.457
H -1.666 -1.792 -0.427
N -0.367 0.406 0.735
H -0.223 2.337 -1.240
H -2.382 -0.052 0.962
F 0.318 -5.129 -0.324
C 1.688 3.114 -0.896
C 0.110 -0.822 0.331
O 0.051 -3.001 -0.537
H -1.991 0.661 -0.611
C -1.757 0.686 0.460
C -0.338 -4.086 0.152
C 2.480 4.023 -0.889
H 1.084 1.184 -1.456
H 0.189 2.340 1.228
H 3.175 4.825 -0.901
F -1.649 -4.323 0.033
C -0.614 -1.814 -0.197
H 1.170 -0.982 0.486
C 0.736 2.010 -0.834
C 0.553 1.520 0.609

C#CCCN(C)/C=C\OC(F)(F)F, C8H10F3NO:

Vibrational wavenumbers, cm⁻¹: 16, 38, 52, 70, 88, 121, 151, 204, 229, 250, 301, 333, 391, 432, 443, 444, 483, 552, 595, 628, 649, 654, 681, 732, 776, 777, 845, 912, 940, 972, 1032, 1045, 1074, 1107, 1152, 1194, 1204, 1256, 1264, 1297, 1303, 1308, 1331, 1400, 1415, 1443, 1473, 1484, 1500, 1502, 1530, 1734, 2176, 3015, 3046, 3059, 3086, 3103, 3114, 3159, 3176, 3238, 3463
Zero-point energy: 457 kJ/mol
Entropy at 298.15 K (vibrations below 60 cm^-1 counted as 60): 491.8 J/(mol K)
Rotational constants (GHz): 1.710, 0.330, 0.318

23
C#CCCN(C)/C=C\OC(F)(F)F C8H10F3NO
F -0.297 2.748 -1.263
C -1.343 -0.596 -0.884
C -0.008 -1.312 4.457
N -0.029 -1.000 -0.414
H 0.590 0.438 1.830
H -1.613 0.418 -0.577
C -0.086 -0.840 3.351
C 0.056 2.386 -2.500
H 0.059 -1.711 5.439
C 1.283 0.540 -1.841
O 0.235 1.061 -2.616
F 1.152 3.083 -2.809
C -0.170 -0.331 1.986
F -0.912 2.741 -3.326
C 1.101 -0.371 -0.878
H 0.997 -1.928 1.131
H -2.073 -1.291 -0.476
H -1.380 -0.647 -1.967
H -1.140 0.142 1.833
C 0.030 -1.456 0.961
H -0.736 -2.218 1.106
H 2.014 -0.713 -0.407
H 2.270 0.857 -2.136